**Bonds broken and formed (computed, isolated molecules, 298.15 K, bond dissociation enthalpies in kJ/mol, ±2 kJ/mol)**

O=Cc1nc(O)co1 + C (methane) -> CO (methanol) + O=Cc1ncco1; broken O-C in O=Cc1nc(O)co1 494, C-H in C (methane) 438; formed O-C in CO (methanol) 384, C-H in O=Cc1ncco1 500; ΔH 932 - 884 = 48 kJ/mol